A relaxed molecule, calculated positions (Å). Atoms in no particular order

17
C6H8N2O
N 0.52 -2.20 0.78
H 1.29 0.03 -0.19
H -1.30 -0.19 -1.88
C 0.38 -1.91 -0.54
H -2.02 1.76 -0.75
H -0.84 2.91 0.95
N 0.40 0.49 2.53
C -0.64 0.25 -1.14
H 0.23 -3.11 1.08
H 1.20 -0.51 -1.88
H 0.63 -1.47 1.46
C 0.66 -0.47 -0.93
O 0.04 -2.74 -1.37
H 0.66 2.51 0.15
C -1.05 1.35 -0.50
C 0.11 1.22 1.68
C -0.26 2.08 0.56

Bonds of each atom but hydrogen, with their lengths:
N1: C4 1.36, H9 1.00, H11 1.00
C4: N1 1.36, C12 1.52, O13 1.22
N7: C16 1.16
C8: H3 1.08, C12 1.50, C15 1.34
C12: H2 1.09, C4 1.52, C8 1.50, H10 1.09
O13: C4 1.22
C15: H5 1.08, C8 1.34, C17 1.51
C16: N7 1.16, C17 1.46
C17: H6 1.09, H14 1.10, C15 1.51, C16 1.46

Double bonds: C4=O13, C8=C15
Triple bond: N7#C16

SMILES: N#CC/C=C\CC(N)=O

Atoms in the order of the SMILES: N7, C16, C17, C15, C8, C12, C4, N1, O13